# Conformers, computed (isolated molecules, atoms numbered as in the SMILES, hydrogens last, machine-learned potential, ±0.1 kcal/mol)

## C=C(OC)Oc1c(S(N)(=O)=O)c(SC(F)F)c(C)n1C(N)(F)F

conformer: shape | energy above the lowest (kcal/mol)
1: C1-C2-O3-C4 -19°; C1-C2-O5-C6 158°; C2-O5-C6-C7 -67°; C6-C7-S8-N9 -126°; C7-S8-N9-H29 66° | 0.00
2: C1-C2-O3-C4 -144°; C1-C2-O5-C6 10°; C2-O5-C6-C7 80°; C6-C7-S8-N9 125°; C7-S8-N9-H29 64° | 0.37
3: C1-C2-O3-C4 15°; C1-C2-O5-C6 -170°; C2-O5-C6-C7 63°; C6-C7-S8-N9 127°; C7-S8-N9-H29 104° | 3.24
4: C1-C2-O3-C4 -19°; C1-C2-O5-C6 136°; C2-O5-C6-C7 -61°; C6-C7-S8-N9 -160°; C7-S8-N9-H29 -68° | 3.25
5: C1-C2-O3-C4 17°; C1-C2-O5-C6 -167°; C2-O5-C6-C7 56°; C6-C7-S8-N9 134°; C7-S8-N9-H29 66° | 3.84

## C=C(OC)c1[nH]ccc1/C=N/O

1: C1-C2-O3-C4 -2°; C1-C2-C5-N6 151°; C8-C9-C10-N11 -13°; C10-N11-O12-H22 -180° | 0.00
2: C1-C2-O3-C4 5°; C1-C2-C5-N6 26°; C8-C9-C10-N11 -1°; C10-N11-O12-H22 180° | 0.96
3: C1-C2-O3-C4 1°; C1-C2-C5-N6 -178°; C8-C9-C10-N11 176°; C10-N11-O12-H22 179° | 1.11
4: C1-C2-O3-C4 119°; C1-C2-C5-N6 141°; C8-C9-C10-N11 -8°; C10-N11-O12-H22 180° | 3.35
5: C1-C2-O3-C4 -11°; C1-C2-C5-N6 -47°; C8-C9-C10-N11 158°; C10-N11-O12-H22 179° | 4.11

## C=C(OC)c1[nH]ccc1/C=N\O

1: C1-C2-O3-C4 2°; C1-C2-C5-N6 -151°; C8-C9-C10-N11 17°; C10-N11-O12-H22 179° | 0.00
2: C1-C2-O3-C4 4°; C1-C2-C5-N6 30°; C8-C9-C10-N11 1°; C10-N11-O12-H22 -180° | 1.27

## C=C(OC)c1c(C(=O)O)nc(F)c(O[C@@H](C)CC)c1F

1: C1-C2-O3-C4 -12°; C1-C2-C5-C6 110°; C5-C6-C7-O8 -4°; C6-C7-O9-H26 1°; C11-C13-O14-C15 -52°; hydrogen bond O9-H···N10 1.97 Å | 0.00
2: C1-C2-O3-C4 -12°; C1-C2-C5-C6 108°; C5-C6-C7-O8 -2°; C6-C7-O9-H26 1°; C11-C13-O14-C15 112°; hydrogen bond O9-H···N10 1.96 Å | 0.11
3: C1-C2-O3-C4 -13°; C1-C2-C5-C6 112°; C5-C6-C7-O8 -3°; C6-C7-O9-H26 1°; C11-C13-O14-C15 74°; hydrogen bond O9-H···N10 1.96 Å | 0.30
4: C1-C2-O3-C4 -12°; C1-C2-C5-C6 106°; C5-C6-C7-O8 -1°; C6-C7-O9-H26 0°; C11-C13-O14-C15 143°; hydrogen bond O9-H···N10 1.96 Å | 0.41
5: C1-C2-O3-C4 -12°; C1-C2-C5-C6 106°; C5-C6-C7-O8 0°; C6-C7-O9-H26 1°; C11-C13-O14-C15 94°; hydrogen bond O9-H···N10 1.96 Å | 1.72